**Bond lengths and angles, calculated (gas phase, atoms numbered as in the SMILES, hydrogens last)**

**N[C@@]1(C(F)(F)F)CCS[C@H](Cl)[C@H]1O**

bond      length (Å)
N1-C2     1.450
C2-C3     1.543
C3-F4     1.345
C3-F5     1.339
C3-F6     1.329
C2-C7     1.535
C7-C8     1.517
C8-S9     1.805
S9-C10    1.798
C10-Cl11  1.787
C10-C12   1.526
C12-O13   1.412
C12-C2    1.540
N1-H14    1.012
N1-H15    1.012
C7-H16    1.091
C7-H17    1.090
C8-H18    1.088
C8-H19    1.089
C10-H20   1.087
C12-H21   1.093
O13-H22   0.962

angle      value (degrees)
N1-C2-C3   111.1
N1-C2-C7   109.7
N1-C2-C12  108.5
C3-C2-C7   106.9
C3-C2-C12  109.1
C7-C2-C12  111.6
C2-C3-F4   110.1
C2-C3-F5   111.9
C2-C3-F6   113.4
F4-C3-F5   107.0
F4-C3-F6   106.3
F5-C3-F6   107.8
C2-C7-C8   113.3
C7-C8-S9   112.0

**N[C@@]1(C(F)(F)F)SCC[C@H]1OC(F)(F)F**

bond     length (Å)
N1-C2    1.445
C2-C3    1.534
C3-F4    1.337
C3-F5    1.338
C3-F6    1.332
C2-S7    1.819
S7-C8    1.830
C8-C9    1.519
C9-C10   1.515
C10-O11  1.436
O11-C12  1.340
C12-F13  1.318
C12-F14  1.335
C12-F15  1.340
C10-C2   1.534
N1-H16   1.013
N1-H17   1.010
C8-H18   1.086
C8-H19   1.088
C9-H20   1.088
C9-H21   1.088
C10-H22  1.090

angle      value (degrees)
N1-C2-C3   112.2
N1-C2-S7   110.6
N1-C2-C10  109.4
C3-C2-S7   108.4
C3-C2-C10  111.7
S7-C2-C10  104.3
C2-C3-F4   110.7
C2-C3-F5   110.6
C2-C3-F6   113.0
F4-C3-F5   107.1
F4-C3-F6   107.9
F5-C3-F6   107.3
C2-S7-C8   94.3
S7-C8-C9   106.3

**N[C@@]1(C(F)F)C[C@H](OCc2ccc(C=O)cc2)CCS1**

bond     length (Å)
N1-C2    1.451
C2-C3    1.529
C3-F4    1.362
C3-F5    1.355
C2-C6    1.529
C6-C7    1.523
C7-O8    1.425
O8-C9    1.413
C9-C10   1.510
C10:C11  1.396
C11:C12  1.387
C12:C13  1.394
C13-C14  1.477
C14=O15  1.210
C13:C16  1.394
C16:C17  1.388
C7-C18   1.514
C18-C19  1.519
C19-S20  1.807
S20-C2   1.821
C17:C10  1.394
N1-H21   1.012
N1-H22   1.014
C3-H23   1.089
C6-H24   1.092
C6-H25   1.093
C7-H26   1.094
C9-H27   1.095
C9-H28   1.090
C11-H29  1.082
C12-H30  1.081
C14-H31  1.105
C16-H32  1.083
C17-H33  1.081
C18-H34  1.092
C18-H35  1.092
C19-H36  1.089
C19-H37  1.089

angle      value (degrees)
N1-C2-C3   112.7
N1-C2-C6   109.9
N1-C2-S20  109.8
C3-C2-C6   108.1
C3-C2-S20  105.0
C6-C2-S20  111.3
C2-C3-F4   109.1
C2-C3-F5   110.5
F4-C3-F5   106.6
C2-C6-C7   113.8
C6-C7-O8   109.2
C6-C7-C18  112.5
O8-C7-C18  107.3
C7-O8-C9   113.4

**N[C@@]1(C(F)F)CCCO1**

bond    length (Å)
N1-C2   1.447
C2-C3   1.523
C3-F4   1.362
C3-F5   1.355
C2-C6   1.539
C6-C7   1.531
C7-C8   1.518
C8-O9   1.427
O9-C2   1.411
N1-H10  1.012
N1-H11  1.013
C3-H12  1.090
C6-H13  1.087
C6-H14  1.088
C7-H15  1.088
C7-H16  1.088
C8-H17  1.086
C8-H18  1.093

angle     value (degrees)
N1-C2-C3  112.4
N1-C2-C6  110.7
N1-C2-O9  108.9
C3-C2-C6  112.5
C3-C2-O9  104.6
C6-C2-O9  107.3
C2-C3-F4  109.6
C2-C3-F5  110.8
F4-C3-F5  106.8
C2-C6-C7  103.3
C6-C7-C8  101.8
C7-C8-O9  103.8
C8-O9-C2  107.6